Reaction energies (computed, gas phase, 298.15 K, from a machine-learned potential, ±3 kJ/mol):

| reaction | type | reaction enthalpy (kJ/mol) | Gibbs energy of reaction (kJ/mol) |
| --- | --- | --- | --- |
| COCc1nnco1 + methane (C) -> dimethyl ether (COC) + Cc1nnco1 | exchange of groups with methane | 6 | 0 |
| COCc1nnco1 + nitric acid (O[N+](=O)[O-]) -> COCc1nnc([N+](=O)[O-])o1 + water (O) | nitration of the aromatic ring with nitric acid | -65 | -60 |
| COCc1nnco1 + chlorine (ClCl) -> COCc1nnc(Cl)o1 + hydrogen chloride (Cl) | chlorination of the aromatic ring | -102 | -100 |
| COCc1nnco1 + chlorine (ClCl) -> COC(Cl)c1nnco1 + hydrogen chloride (Cl) | chlorination of a saturated carbon | -124 | -122 |
| COCc1nnco1 + chlorine (ClCl) -> ClCOCc1nnco1 + hydrogen chloride (Cl) | chlorination of a saturated carbon | -131 | -127 |